Conformers, calculated (isolated molecules, atoms numbered as in the SMILES, hydrogens last, machine-learned potential, ±0.1 kcal/mol)

COC(=O)[P@H]CCc1ccccc1:

conformer: shape | energy above the lowest (kcal/mol)
1: C1-O2-C3-O4 -1°; O2-C3-P5-C6 148°; C3-P5-C6-C7 -54°; P5-C6-C7-C8 -62°; C6-C7-C8-C9 -73° | 0.00
2: C1-O2-C3-O4 -1°; O2-C3-P5-C6 150°; C3-P5-C6-C7 -61°; P5-C6-C7-C8 178°; C6-C7-C8-C9 -83° | 0.06
3: C1-O2-C3-O4 -3°; O2-C3-P5-C6 -45°; C3-P5-C6-C7 -69°; P5-C6-C7-C8 71°; C6-C7-C8-C9 -100° | 0.57
4: C1-O2-C3-O4 0°; O2-C3-P5-C6 -52°; C3-P5-C6-C7 -49°; P5-C6-C7-C8 -64°; C6-C7-C8-C9 101° | 0.70
5: C1-O2-C3-O4 0°; O2-C3-P5-C6 151°; C3-P5-C6-C7 -178°; P5-C6-C7-C8 61°; C6-C7-C8-C9 -106° | 1.01

COC(=O)[P@H]CN:

1: C1-O2-C3-O4 -1°; O2-C3-P5-C6 152°; C3-P5-C6-N7 76°; P5-C6-N7-H14 -61° | 0.00
2: C1-O2-C3-O4 0°; O2-C3-P5-C6 -41°; C3-P5-C6-N7 83°; P5-C6-N7-H14 -60° | 1.37
3: C1-O2-C3-O4 -1°; O2-C3-P5-C6 147°; C3-P5-C6-N7 -174°; P5-C6-N7-H14 62° | 1.82
4: C1-O2-C3-O4 -1°; O2-C3-P5-C6 149°; C3-P5-C6-N7 -178°; P5-C6-N7-H14 -67° | 2.05
5: C1-O2-C3-O4 1°; O2-C3-P5-C6 -44°; C3-P5-C6-N7 -168°; P5-C6-N7-H14 -56° | 2.37

COC(=O)[P@H]Cc1ccc(C)cc1:

1: C1-O2-C3-O4 0°; O2-C3-P5-C6 141°; C3-P5-C6-C7 -62°; P5-C6-C7-C8 97° | 0.00
2: C1-O2-C3-O4 -3°; O2-C3-P5-C6 -51°; C3-P5-C6-C7 -52°; P5-C6-C7-C8 -78° | 0.96
3: C1-O2-C3-O4 -1°; O2-C3-P5-C6 152°; C3-P5-C6-C7 -166°; P5-C6-C7-C8 -88° | 1.14
4: C1-O2-C3-O4 0°; O2-C3-P5-C6 168°; C3-P5-C6-C7 90°; P5-C6-C7-C8 80° | 1.24
5: C1-O2-C3-O4 1°; O2-C3-P5-C6 -42°; C3-P5-C6-C7 -162°; P5-C6-C7-C8 -83° | 1.83

COC(=O)[P@H]Cc1ccc(Cl)cc1:

1: C1-O2-C3-O4 -1°; O2-C3-P5-C6 142°; C3-P5-C6-C7 -61°; P5-C6-C7-C8 -81° | 0.00
2: C1-O2-C3-O4 0°; O2-C3-P5-C6 166°; C3-P5-C6-C7 90°; P5-C6-C7-C8 79° | 1.16
3: C1-O2-C3-O4 -2°; O2-C3-P5-C6 -49°; C3-P5-C6-C7 -51°; P5-C6-C7-C8 -77° | 1.19
4: C1-O2-C3-O4 -1°; O2-C3-P5-C6 153°; C3-P5-C6-C7 -167°; P5-C6-C7-C8 -88° | 1.40
5: C1-O2-C3-O4 1°; O2-C3-P5-C6 -40°; C3-P5-C6-C7 -165°; P5-C6-C7-C8 -83° | 2.15